## Computed conformers (gas phase, atoms numbered as in the SMILES, hydrogens last, ±0.004 eV)

### CC(=O)C[C@H]1CCC=C1N(C)C

{"conformer": "1", "shape": "C1-C2-C4-C5 124°; C2-C4-C5-C6 179°; C8-C9-N10-C11 -135°", "energy_above_the_lowest_ev": 0.000}
{"conformer": "2", "shape": "C1-C2-C4-C5 -166°; C2-C4-C5-C6 75°; C8-C9-N10-C11 -141°", "energy_above_the_lowest_ev": 0.028}
{"conformer": "3", "shape": "C1-C2-C4-C5 -99°; C2-C4-C5-C6 -59°; C8-C9-N10-C11 -142°", "energy_above_the_lowest_ev": 0.037}
{"conformer": "4", "shape": "C1-C2-C4-C5 85°; C2-C4-C5-C6 72°; C8-C9-N10-C11 -141°", "energy_above_the_lowest_ev": 0.070}

### CC(=O)C[C@H]1CCC=C1S

{"conformer": "1", "shape": "C1-C2-C4-C5 161°; C2-C4-C5-C6 164°; C8-C9-S10-H22 -141°", "energy_above_the_lowest_ev": 0.000}
{"conformer": "2", "shape": "C1-C2-C4-C5 159°; C2-C4-C5-C6 163°; C8-C9-S10-H22 -162°", "energy_above_the_lowest_ev": 0.012}
{"conformer": "3", "shape": "C1-C2-C4-C5 -173°; C2-C4-C5-C6 67°; C8-C9-S10-H22 -4°", "energy_above_the_lowest_ev": 0.031}
{"conformer": "4", "shape": "C1-C2-C4-C5 -171°; C2-C4-C5-C6 68°; C8-C9-S10-H22 -141°", "energy_above_the_lowest_ev": 0.038}
{"conformer": "5", "shape": "C1-C2-C4-C5 -102°; C2-C4-C5-C6 -57°; C8-C9-S10-H22 1°", "energy_above_the_lowest_ev": 0.048}

### CC(=O)C[C@H]1CCC=C1c1ccc(F)cc1

{"conformer": "1", "shape": "C1-C2-C4-C5 -172°; C2-C4-C5-C6 74°; C8-C9-C10-C11 -160°", "energy_above_the_lowest_ev": 0.000}
{"conformer": "2", "shape": "C1-C2-C4-C5 -170°; C2-C4-C5-C6 67°; C8-C9-C10-C11 -143°", "energy_above_the_lowest_ev": 0.008}
{"conformer": "3", "shape": "C1-C2-C4-C5 -104°; C2-C4-C5-C6 -61°; C8-C9-C10-C11 19°", "energy_above_the_lowest_ev": 0.021}

### CC(=O)C[C@H]1CCC=C1c1ccc(N)cc1

{"conformer": "1", "shape": "C1-C2-C4-C5 -171°; C2-C4-C5-C6 74°; C8-C9-C10-C11 -165°; C12-C13-N14-H30 27°", "energy_above_the_lowest_ev": 0.000}
{"conformer": "2", "shape": "C1-C2-C4-C5 -104°; C2-C4-C5-C6 -62°; C8-C9-C10-C11 -162°; C12-C13-N14-H30 -157°", "energy_above_the_lowest_ev": 0.016}
{"conformer": "3", "shape": "C1-C2-C4-C5 -167°; C2-C4-C5-C6 67°; C8-C9-C10-C11 -143°; C12-C13-N14-H30 -27°", "energy_above_the_lowest_ev": 0.018}
{"conformer": "4", "shape": "C1-C2-C4-C5 117°; C2-C4-C5-C6 170°; C8-C9-C10-C11 -156°; C12-C13-N14-H30 -156°", "energy_above_the_lowest_ev": 0.018}
{"conformer": "5", "shape": "C1-C2-C4-C5 85°; C2-C4-C5-C6 71°; C8-C9-C10-C11 21°; C12-C13-N14-H30 156°", "energy_above_the_lowest_ev": 0.037}

### CC(=O)NC1=CCC[C@H]1C#N

{"conformer": "1", "shape": "C1-C2-N4-C5 -180°; C2-N4-C5-C6 3°", "energy_above_the_lowest_ev": 0.000}
{"conformer": "2", "shape": "C1-C2-N4-C5 179°; C2-N4-C5-C6 4°", "energy_above_the_lowest_ev": 0.055}
{"conformer": "3", "shape": "C1-C2-N4-C5 179°; C2-N4-C5-C6 150°", "energy_above_the_lowest_ev": 0.064}
{"conformer": "4", "shape": "C1-C2-N4-C5 8°; C2-N4-C5-C6 20°", "energy_above_the_lowest_ev": 0.152}
{"conformer": "5", "shape": "C1-C2-N4-C5 3°; C2-N4-C5-C6 161°", "energy_above_the_lowest_ev": 0.239}

### CC(=O)NC1=CCC[C@H]1C(=O)O

{"conformer": "1", "shape": "C1-C2-N4-C5 -174°; C2-N4-C5-C6 173°; C8-C9-C10-O11 15°; C9-C10-O12-H23 -2°; hydrogen bond O12-H···O3 1.73 Å", "energy_above_the_lowest_ev": 0.000}
{"conformer": "2", "shape": "C1-C2-N4-C5 -178°; C2-N4-C5-C6 3°; C8-C9-C10-O11 -169°; C9-C10-O12-H23 176°", "energy_above_the_lowest_ev": 0.018}
{"conformer": "3", "shape": "C1-C2-N4-C5 179°; C2-N4-C5-C6 6°; C8-C9-C10-O11 9°; C9-C10-O12-H23 -178°", "energy_above_the_lowest_ev": 0.028}
{"conformer": "4", "shape": "C1-C2-N4-C5 179°; C2-N4-C5-C6 -175°; C8-C9-C10-O11 96°; C9-C10-O12-H23 179°", "energy_above_the_lowest_ev": 0.080}
{"conformer": "5", "shape": "C1-C2-N4-C5 175°; C2-N4-C5-C6 -172°; C8-C9-C10-O11 -74°; C9-C10-O12-H23 -180°", "energy_above_the_lowest_ev": 0.129}